Computed acidities of N#Cc1cc(C(N)=O)n[nH]1 (isolated molecules, 298.15 K, machine-learned potential, ±0.5 kcal/mol)

| ion formed | atom | deprotonation enthalpy (kcal/mol) |
| --- | --- | --- |
| N#Cc1cc(C(N)=O)n[n-]1 | N | 323.0 |
| N#Cc1cc(C([NH-])=O)n[nH]1 | N | 352.6 |